Electron affinities of radicals (computed, isolated molecules, 298.15 K, machine-learned potential, ±2 kJ/mol):

radical,anion,electron affinity (kJ/mol)
[CH2]C(=O)OC=Cc1cccc(SC)c1,[CH2-]C(=O)OC=Cc1cccc(SC)c1,244.9
Cc1cccc(C=CC[NH])c1,Cc1cccc(C=CC[NH-])c1,109.8